Relaxed molecules: computed positions (nm); atoms in the order of the SMILES, hydrogens last

| atom | x (nm) | y (nm) | z (nm) |
| --- | --- | --- | --- |
| O1 | 0.2396 | 0.0711 | -0.0135 |
| N2 | 0.1353 | 0.0541 | 0.0342 |
| O3 | 0.0490 | -0.0216 | -0.0568 |
| C4 | -0.0772 | -0.0305 | 0.0008 |
| F5 | -0.1526 | 0.0778 | -0.0356 |
| H6 | -0.1243 | -0.1200 | -0.0386 |
| H7 | -0.0698 | -0.0312 | 0.1094 |

SMILES: O=NOCF

---

| atom | x (nm) | y (nm) | z (nm) |
| --- | --- | --- | --- |
| O1 | -0.2402 | -0.0371 | 0.0772 |
| C2 | -0.1597 | 0.0110 | -0.0003 |
| N3 | -0.0243 | -0.0102 | 0.0038 |
| C4 | 0.0476 | -0.0878 | 0.0961 |
| C5 | 0.1863 | -0.0926 | 0.0799 |
| C6 | 0.2657 | -0.1673 | 0.1656 |
| C7 | 0.2045 | -0.2375 | 0.2678 |
| F8 | 0.2806 | -0.3106 | 0.3513 |
| C9 | 0.0678 | -0.2346 | 0.2861 |
| C10 | -0.0118 | -0.1594 | 0.2001 |
| N11 | -0.1994 | 0.0965 | -0.1015 |
| C12 | -0.1203 | 0.1257 | -0.2166 |
| C13 | -0.0157 | 0.2340 | -0.2052 |
| C14 | -0.1425 | 0.2584 | -0.2819 |
| H15 | 0.0307 | 0.0402 | -0.0635 |
| H16 | 0.2327 | -0.0373 | -0.0009 |
| H17 | 0.3729 | -0.1715 | 0.1537 |
| H18 | 0.0235 | -0.2906 | 0.3671 |
| H19 | -0.1185 | -0.1559 | 0.2129 |
| H20 | -0.2993 | 0.0942 | -0.1138 |
| H21 | -0.0970 | 0.0424 | -0.2820 |
| H22 | -0.0065 | 0.2823 | -0.1092 |
| H23 | 0.0758 | 0.2219 | -0.2611 |
| H24 | -0.1371 | 0.2626 | -0.3895 |
| H25 | -0.2158 | 0.3230 | -0.2362 |

SMILES: O=C(Nc1ccc(F)cc1)NC1CC1

---

| atom | x (nm) | y (nm) | z (nm) |
| --- | --- | --- | --- |
| F1 | 0.1702 | -0.3334 | 0.1688 |
| C2 | 0.0492 | -0.2817 | 0.1935 |
| F3 | 0.0415 | -0.2640 | 0.3265 |
| F4 | -0.0413 | -0.3752 | 0.1622 |
| C5 | 0.0264 | -0.1543 | 0.1187 |
| C6 | -0.1024 | -0.1178 | 0.0809 |
| C7 | -0.1239 | 0.0019 | 0.0143 |
| C8 | -0.0167 | 0.0864 | -0.0148 |
| N9 | -0.0392 | 0.2109 | -0.0759 |
| C10 | -0.1112 | 0.2143 | -0.2024 |
| C11 | 0.0345 | 0.2431 | -0.1972 |
| C12 | 0.1122 | 0.0496 | 0.0239 |
| C13 | 0.1336 | -0.0701 | 0.0905 |
| H14 | -0.1855 | -0.1832 | 0.1026 |
| H15 | -0.2238 | 0.0307 | -0.0154 |
| H16 | -0.1821 | 0.2950 | -0.2134 |
| H17 | -0.1408 | 0.1190 | -0.2446 |
| H18 | 0.0699 | 0.3449 | -0.2044 |
| H19 | 0.1011 | 0.1669 | -0.2359 |
| H20 | 0.1951 | 0.1155 | 0.0020 |
| H21 | 0.2335 | -0.0986 | 0.1199 |

SMILES: FC(F)(F)c1ccc(N2CC2)cc1

---

| atom | x (nm) | y (nm) | z (nm) |
| --- | --- | --- | --- |
| O1 | 0.2778 | 0.0555 | -0.0006 |
| C2 | 0.1619 | 0.0451 | 0.0332 |
| C3 | 0.0529 | 0.1225 | -0.0327 |
| C4 | 0.0816 | 0.2148 | -0.1241 |
| C5 | -0.0218 | 0.2974 | -0.1928 |
| F6 | 0.0064 | 0.4293 | -0.1749 |
| F7 | -0.1451 | 0.2751 | -0.1416 |
| C8 | 0.1199 | -0.0472 | 0.1463 |
| C9 | 0.0157 | -0.1457 | 0.1030 |
| C10 | -0.1153 | -0.1527 | 0.1416 |
| C11 | -0.1869 | -0.2572 | 0.0768 |
| C12 | -0.1087 | -0.3271 | -0.0104 |
| S13 | 0.0515 | -0.2669 | -0.0140 |
| H14 | -0.0493 | 0.1030 | -0.0032 |
| H15 | 0.1844 | 0.2326 | -0.1531 |
| H16 | -0.0264 | 0.2791 | -0.3002 |
| H17 | 0.2094 | -0.0960 | 0.1842 |
| H18 | 0.0774 | 0.0141 | 0.2261 |
| H19 | -0.1584 | -0.0854 | 0.2142 |
| H20 | -0.2910 | -0.2792 | 0.0943 |
| H21 | -0.1363 | -0.4109 | -0.0721 |

SMILES: O=C(/C=C/C(F)F)Cc1cccs1

---

| atom | x (nm) | y (nm) | z (nm) |
| --- | --- | --- | --- |
| C1 | 0.2011 | 0.0938 | -0.1053 |
| C2 | 0.0730 | 0.0745 | -0.0715 |
| C3 | -0.0317 | 0.0762 | -0.1794 |
| O4 | -0.1203 | -0.0360 | -0.1701 |
| C5 | -0.0651 | -0.1534 | -0.2067 |
| C6 | -0.1269 | -0.2704 | -0.1914 |
| Br7 | -0.2966 | -0.2841 | -0.1129 |
| Si8 | 0.0182 | 0.0504 | 0.1072 |
| C9 | 0.1520 | 0.1162 | 0.2195 |
| C10 | -0.1404 | 0.1460 | 0.1313 |
| C11 | -0.0105 | -0.1302 | 0.1435 |
| H12 | 0.2316 | 0.1073 | -0.2086 |
| H13 | 0.2797 | 0.0983 | -0.0311 |
| H14 | -0.0969 | 0.1627 | -0.1685 |
| H15 | 0.0135 | 0.0791 | -0.2790 |
| H16 | 0.0337 | -0.1499 | -0.2510 |
| H17 | -0.0825 | -0.3629 | -0.2234 |
| H18 | 0.1213 | 0.1059 | 0.3237 |
| H19 | 0.1721 | 0.2217 | 0.2007 |
| H20 | 0.2454 | 0.0612 | 0.2077 |
| H21 | -0.1267 | 0.2524 | 0.1108 |
| H22 | -0.2184 | 0.1082 | 0.0650 |
| H23 | -0.1762 | 0.1362 | 0.2339 |
| H24 | -0.0931 | -0.1701 | 0.0846 |
| H25 | -0.0349 | -0.1437 | 0.2491 |
| H26 | 0.0784 | -0.1896 | 0.1218 |

SMILES: C=C(CO/C=C\Br)[Si](C)(C)C

---

| atom | x (nm) | y (nm) | z (nm) |
| --- | --- | --- | --- |
| C1 | 0.2409 | 0.1282 | 0.1549 |
| C2 | 0.0953 | 0.0805 | 0.1538 |
| C3 | 0.0048 | 0.1951 | 0.1105 |
| C4 | 0.0570 | 0.0357 | 0.2952 |
| C5 | 0.0853 | -0.0384 | 0.0621 |
| C6 | 0.0092 | -0.0495 | -0.0477 |
| C7 | 0.0101 | -0.1709 | -0.1278 |
| C8 | -0.0591 | -0.1967 | -0.2400 |
| C9 | -0.1566 | -0.1110 | -0.3107 |
| C10 | -0.2951 | -0.0956 | -0.2643 |
| O11 | -0.2008 | 0.0108 | -0.2509 |
| H12 | 0.3080 | 0.0478 | 0.1857 |
| H13 | 0.2531 | 0.2111 | 0.2249 |
| H14 | 0.2714 | 0.1619 | 0.0558 |
| H15 | 0.0159 | 0.2787 | 0.1796 |
| H16 | 0.0304 | 0.2303 | 0.0106 |
| H17 | -0.1000 | 0.1651 | 0.1102 |
| H18 | -0.0468 | 0.0024 | 0.2985 |
| H19 | 0.1203 | -0.0466 | 0.3284 |
| H20 | 0.0689 | 0.1182 | 0.3656 |
| H21 | 0.1478 | -0.1230 | 0.0902 |
| H22 | -0.0546 | 0.0314 | -0.0796 |
| H23 | 0.0760 | -0.2495 | -0.0922 |
| H24 | -0.0433 | -0.2926 | -0.2882 |
| H25 | -0.1407 | -0.1028 | -0.4178 |
| H26 | -0.3741 | -0.0778 | -0.3360 |
| H27 | -0.3236 | -0.1427 | -0.1710 |

SMILES: CC(C)(C)/C=C/C=C\[C@H]1CO1